Relaxed molecules: calculated positions (Å); atoms in the order of the SMILES, hydrogens last

N/C=C\c1ccc(C(F)(F)F)cc1

Bonds of each atom but hydrogen, with their lengths:
N1: C2 1.385, H14 1.004, H15 1.007
C2: N1 1.385, C3 1.346, H16 1.081
C3: C2 1.346, C4 1.463, H17 1.079
C4: C3 1.463, C5 1.402, C13 1.400
C5: C4 1.402, C6 1.384, H18 1.082
C6: C5 1.384, C7 1.393, H19 1.080
C7: C6 1.393, C8 1.496, C12 1.389
C8: C7 1.496, F9 1.340, F10 1.337, F11 1.343
F9: C8 1.340
F10: C8 1.337
F11: C8 1.343
C12: C7 1.389, C13 1.390, H20 1.079
C13: C4 1.400, C12 1.390, H21 1.081

Angles: N1–C2–C3 128°, C2–C3–C4 127°, C3–C4–C5 119°, C3–C4–C13 123°, C5–C4–C13 118°, C4–C5–C6 121°, C5–C6–C7 120°, C6–C7–C8 119°, C6–C7–C12 120°, C8–C7–C12 121°, C7–C8–F9 112°, C7–C8–F10 112°, C7–C8–F11 112°, F9–C8–F10 107°, F9–C8–F11 106°, F10–C8–F11 107°, C7–C12–C13 120°, C4–C13–C12 121°

atom x y z
N1 2.011 2.479 -1.282
C2 2.772 1.510 -0.649
C3 2.332 0.419 0.006
C4 0.942 -0.012 0.155
C5 0.659 -1.382 0.253
C6 -0.640 -1.841 0.384
C7 -1.694 -0.932 0.429
C8 -3.090 -1.438 0.610
F9 -3.327 -2.524 -0.138
F10 -4.009 -0.524 0.284
F11 -3.330 -1.794 1.883
C12 -1.438 0.431 0.360
C13 -0.131 0.885 0.228
H14 2.493 2.971 -2.013
H15 1.087 2.193 -1.563
H16 3.836 1.697 -0.682
H17 3.087 -0.231 0.421
H18 1.476 -2.090 0.217
H19 -0.839 -2.901 0.448
H20 -2.253 1.136 0.419
H21 0.057 1.950 0.228

O[C@H](CBr)[C@H](O)OC(F)(F)F

Bonds of each atom but hydrogen, with their lengths:
O1: C2 1.421, H12 0.961
C2: O1 1.421, C3 1.511, C5 1.524, H13 1.092
C3: C2 1.511, Br4 1.937, H14 1.084, H15 1.085
Br4: C3 1.937
C5: C2 1.524, O6 1.376, O7 1.445, H16 1.086
O6: C5 1.376, H17 0.964
O7: C5 1.445, C8 1.344
C8: O7 1.344, F9 1.322, F10 1.330, F11 1.338
F9: C8 1.322
F10: C8 1.330
F11: C8 1.338

Angles: O1–C2–C3 106°, O1–C2–C5 108°, C3–C2–C5 113°, C2–C3–Br4 111°, C2–C5–O6 112°, C2–C5–O7 104°, O6–C5–O7 111°, C5–O7–C8 116°, O7–C8–F9 108°, O7–C8–F10 113°, O7–C8–F11 112°, F9–C8–F10 109°, F9–C8–F11 108°, F10–C8–F11 107°

atom x y z
O1 -1.574 1.224 -0.330
C2 -0.418 0.925 0.440
C3 0.383 2.206 0.484
Br4 1.920 2.011 1.647
C5 0.333 -0.212 -0.243
O6 0.596 0.070 -1.564
O7 -0.568 -1.335 -0.120
C8 0.004 -2.551 -0.080
F9 -0.959 -3.456 -0.031
F10 0.770 -2.801 -1.138
F11 0.776 -2.702 1.002
H12 -2.188 0.491 -0.235
H13 -0.686 0.616 1.452
H14 -0.221 3.009 0.890
H15 0.758 2.473 -0.499
H16 1.272 -0.444 0.251
H17 -0.200 0.476 -1.927